## Bond strengths (calculated, isolated molecules, 298.15 K, some bonds left out, from a machine-learned potential, ±0.02 eV)

### CC(C)(C)c1ncc(C#N)cn1

{"bond": "C-C", "radicals_formed": "methyl radical, [CH3] + C[C](C)c1ncc(C#N)cn1", "bond_dissociation_enthalpy_ev": 3.203}
{"bond": "C-C", "radicals_formed": "tert-butyl radical, C[C](C)C + N#Cc1cn[c]nc1", "bond_dissociation_enthalpy_ev": 4.351}
{"bond": "C-H", "radicals_formed": "[CH2]C(C)(C)c1ncc(C#N)cn1 + hydrogen atom, [H]", "bond_dissociation_enthalpy_ev": 4.435}
{"bond": "C-H", "radicals_formed": "CC(C)(C)c1n[c]c(C#N)cn1 + hydrogen atom, [H]", "bond_dissociation_enthalpy_ev": 4.641}
{"bond": "C-C", "radicals_formed": "CC(C)(C)c1nc[c]cn1 + [C]#N", "bond_dissociation_enthalpy_ev": 5.775}

### CC(=O)Nc1nc(N)c[nH]1

{"bond": "C-N", "radicals_formed": "acetyl radical, C[C]=O + [NH]c1nc(N)c[nH]1", "bond_dissociation_enthalpy_ev": 3.295}
{"bond": "N-H", "radicals_formed": "CC(=O)NC1=NC(N)=C[N]1 + hydrogen atom, [H]", "bond_dissociation_enthalpy_ev": 3.432}
{"bond": "N-H", "radicals_formed": "CC(=O)Nc1nc([NH])c[nH]1 + hydrogen atom, [H]", "bond_dissociation_enthalpy_ev": 3.681}
{"bond": "C-C", "radicals_formed": "methyl radical, [CH3] + Nc1c[nH]c(N[C]=O)n1", "bond_dissociation_enthalpy_ev": 3.949}
{"bond": "C-H", "radicals_formed": "[CH2]C(=O)Nc1nc(N)c[nH]1 + hydrogen atom, [H]", "bond_dissociation_enthalpy_ev": 4.222}
{"bond": "C-N", "radicals_formed": "CC(=O)Nc1n[c]c[nH]1 + amino radical, [NH2]", "bond_dissociation_enthalpy_ev": 4.706}
{"bond": "C-H", "radicals_formed": "CC(=O)Nc1nc(N)[c][nH]1 + hydrogen atom, [H]", "bond_dissociation_enthalpy_ev": 4.809}
{"bond": "C-N", "radicals_formed": "CC([NH])=O + Nc1c[nH][c]n1", "bond_dissociation_enthalpy_ev": 5.244}

### OCCOc1ccccc1

{"bond": "C-O", "radicals_formed": "[CH2]CO + phenoxy radical, [O]c1ccccc1", "bond_dissociation_enthalpy_ev": 2.968}
{"bond": "C-C", "radicals_formed": "[CH2]O + [CH2]Oc1ccccc1", "bond_dissociation_enthalpy_ev": 3.734}
{"bond": "C-H", "radicals_formed": "O[CH]COc1ccccc1 + hydrogen atom, [H]", "bond_dissociation_enthalpy_ev": 4.151}
{"bond": "C-O", "radicals_formed": "hydroxyl radical, [OH] + [CH2]COc1ccccc1", "bond_dissociation_enthalpy_ev": 4.164}
{"bond": "C-H", "radicals_formed": "OC[CH]Oc1ccccc1 + hydrogen atom, [H]", "bond_dissociation_enthalpy_ev": 4.211}
{"bond": "C-O", "radicals_formed": "[O]CCO + phenyl radical, [c]1ccccc1", "bond_dissociation_enthalpy_ev": 4.424}
{"bond": "O-H", "radicals_formed": "[O]CCOc1ccccc1 + hydrogen atom, [H]", "bond_dissociation_enthalpy_ev": 4.639}
{"bond": "C-H", "radicals_formed": "OCCOc1c[c]ccc1 + hydrogen atom, [H]", "bond_dissociation_enthalpy_ev": 4.878}
{"bond": "C-H", "radicals_formed": "OCCOc1[c]cccc1 + hydrogen atom, [H]", "bond_dissociation_enthalpy_ev": 4.885}
{"bond": "C-H", "radicals_formed": "OCCOc1cc[c]cc1 + hydrogen atom, [H]", "bond_dissociation_enthalpy_ev": 4.931}

### OCc1ncns1

{"bond": "C-H", "radicals_formed": "O[CH]c1ncns1 + hydrogen atom, [H]", "bond_dissociation_enthalpy_ev": 3.430}
{"bond": "C-O", "radicals_formed": "hydroxyl radical, [OH] + [CH2]c1ncns1", "bond_dissociation_enthalpy_ev": 3.547}
{"bond": "C-C", "radicals_formed": "[CH2]O + [c]1ncns1", "bond_dissociation_enthalpy_ev": 4.399}
{"bond": "O-H", "radicals_formed": "[O]Cc1ncns1 + hydrogen atom, [H]", "bond_dissociation_enthalpy_ev": 4.589}
{"bond": "C-H", "radicals_formed": "OCc1n[c]ns1 + hydrogen atom, [H]", "bond_dissociation_enthalpy_ev": 4.929}

### CN(C)C1CCC(C(C)(C)C)C1

{"bond": "C-N", "radicals_formed": "C[N]C + CC(C)(C)C1C[CH]CC1", "bond_dissociation_enthalpy_ev": 3.343}
{"bond": "C-N", "radicals_formed": "methyl radical, [CH3] + C[N]C1CCC(C(C)(C)C)C1", "bond_dissociation_enthalpy_ev": 3.397}
{"bond": "C-C", "radicals_formed": "CN(C)C1C[CH]CC1 + tert-butyl radical, C[C](C)C", "bond_dissociation_enthalpy_ev": 3.561}
{"bond": "C-C", "radicals_formed": "C[C](C)C1CCC(N(C)C)C1 + methyl radical, [CH3]", "bond_dissociation_enthalpy_ev": 3.762}
{"bond": "C-H", "radicals_formed": "CN(C)[C]1CCC(C(C)(C)C)C1 + hydrogen atom, [H]", "bond_dissociation_enthalpy_ev": 3.909}
{"bond": "C-H", "radicals_formed": "[CH2]N(C)C1CCC(C(C)(C)C)C1 + hydrogen atom, [H]", "bond_dissociation_enthalpy_ev": 4.023}
{"bond": "C-H", "radicals_formed": "CN(C)C1CC[C](C(C)(C)C)C1 + hydrogen atom, [H]", "bond_dissociation_enthalpy_ev": 4.094}
{"bond": "C-H", "radicals_formed": "CN(C)C1C[CH]C(C(C)(C)C)C1 + hydrogen atom, [H]", "bond_dissociation_enthalpy_ev": 4.159}
{"bond": "C-H", "radicals_formed": "CN(C)C1[CH]C(C(C)(C)C)CC1 + hydrogen atom, [H]", "bond_dissociation_enthalpy_ev": 4.223}
{"bond": "C-H", "radicals_formed": "CN(C)C1[CH]CC(C(C)(C)C)C1 + hydrogen atom, [H]", "bond_dissociation_enthalpy_ev": 4.245}
{"bond": "C-H", "radicals_formed": "[CH2]C(C)(C)C1CCC(N(C)C)C1 + hydrogen atom, [H]", "bond_dissociation_enthalpy_ev": 4.406}

### C#Cc1ncccc1C#N

{"bond": "C-H", "radicals_formed": "C#Cc1n[c]ccc1C#N + hydrogen atom, [H]", "bond_dissociation_enthalpy_ev": 4.681}
{"bond": "C-H", "radicals_formed": "C#Cc1ncc[c]c1C#N + hydrogen atom, [H]", "bond_dissociation_enthalpy_ev": 4.951}
{"bond": "C-H", "radicals_formed": "C#Cc1nc[c]cc1C#N + hydrogen atom, [H]", "bond_dissociation_enthalpy_ev": 4.956}
{"bond": "C-C", "radicals_formed": "C#Cc1[c]cccn1 + [C]#N", "bond_dissociation_enthalpy_ev": 5.740}
{"bond": "C-C", "radicals_formed": "[C]#C + N#Cc1[c]nccc1", "bond_dissociation_enthalpy_ev": 5.782}
{"bond": "C-H", "radicals_formed": "[C]#Cc1ncccc1C#N + hydrogen atom, [H]", "bond_dissociation_enthalpy_ev": 5.818}